Calculated bond dissociation enthalpy by substituent (gas phase, 298.15 K, from a machine-learned potential, ±0.5 kcal/mol)

{"substituent": "ethyl", "molecule": "CCCC(O)(CN)OC", "product": "CCC[C](O)CN + C[O]", "bond_dissociation_enthalpy_kcal_per_mol": 89.2}
{"substituent": "2-furyl", "molecule": "COC(O)(CN)Cc1ccco1", "product": "C[O] + NC[C](O)Cc1ccco1", "bond_dissociation_enthalpy_kcal_per_mol": 90.7}
{"substituent": "ethynyl", "molecule": "C#CCC(O)(CN)OC", "product": "C#CC[C](O)CN + C[O]", "bond_dissociation_enthalpy_kcal_per_mol": 87.5}
{"substituent": "carbamoyl", "molecule": "COC(O)(CN)CC(N)=O", "product": "C[O] + NC[C](O)CC(N)=O", "bond_dissociation_enthalpy_kcal_per_mol": 89.2}
{"substituent": "H", "molecule": "COC(C)(O)CN", "product": "C[O] + C[C](O)CN", "bond_dissociation_enthalpy_kcal_per_mol": 89.6}

{"substituent": "phenyl", "molecule": "CC(=O)NCC#CCc1ccccc1", "product": "CC(=O)NCC#C[CH]c1ccccc1 + [H]", "bond_dissociation_enthalpy_kcal_per_mol": 79.2}
{"substituent": "carbamoyl", "molecule": "CC(=O)NCC#CCC(N)=O", "product": "CC(=O)NCC#C[CH]C(N)=O + [H]", "bond_dissociation_enthalpy_kcal_per_mol": 86.7}
{"substituent": "carboxy", "molecule": "CC(=O)NCC#CCC(=O)O", "product": "CC(=O)NCC#C[CH]C(=O)O + [H]", "bond_dissociation_enthalpy_kcal_per_mol": 85.2}
{"substituent": "nitro", "molecule": "CC(=O)NCC#CC[N+](=O)[O-]", "product": "CC(=O)NCC#C[CH][N+](=O)[O-] + [H]", "bond_dissociation_enthalpy_kcal_per_mol": 87.1}
{"substituent": "acetoxy", "molecule": "CC(=O)NCC#CCOC(C)=O", "product": "CC(=O)NCC#C[CH]OC(C)=O + [H]", "bond_dissociation_enthalpy_kcal_per_mol": 87.9}

{"substituent": "acetyl", "molecule": "CC(=O)C(C)CN(C)C", "product": "[CH2]C(CN(C)C)C(C)=O + [H]", "bond_dissociation_enthalpy_kcal_per_mol": 101.2}
{"substituent": "hydroxy", "molecule": "CC(O)CN(C)C", "product": "[CH2]C(O)CN(C)C + [H]", "bond_dissociation_enthalpy_kcal_per_mol": 102.7}
{"substituent": "carboxy", "molecule": "CC(CN(C)C)C(=O)O", "product": "[CH2]C(CN(C)C)C(=O)O + [H]", "bond_dissociation_enthalpy_kcal_per_mol": 102.1}
{"substituent": "chloro", "molecule": "CC(Cl)CN(C)C", "product": "[CH2]C(Cl)CN(C)C + [H]", "bond_dissociation_enthalpy_kcal_per_mol": 101.8}
{"substituent": "hydroxymethyl", "molecule": "CC(CO)CN(C)C", "product": "[CH2]C(CO)CN(C)C + [H]", "bond_dissociation_enthalpy_kcal_per_mol": 101.8}